# Computed electron affinities of radicals (isolated molecules, 298.15 K, ±2 kJ/mol)

radical	anion	electron affinity (kJ/mol)
CC(=O)OCC(N)[CH]C(N)=O	CC(=O)OCC(N)[CH-]C(N)=O	183.4
[CH2]C(=O)NCC(C)CS	[CH2-]C(=O)NCC(C)CS	184.1
[CH2]C(=O)NCNC(=O)Cc1ccccc1	[CH2-]C(=O)NCNC(=O)Cc1ccccc1	200.1
CC(=O)NCNC(=O)[CH]c1ccccc1	CC(=O)NCNC(=O)[CH-]c1ccccc1	203.0
O=C([CH]C1CC1)SCF	O=C([CH-]C1CC1)SCF	209.7
[CH2]C(=O)OCC(N)CC(N)=O	[CH2-]C(=O)OCC(N)CC(N)=O	214.5
CC(=O)NCC(C)C[S]	CC(=O)NCC(C)C[S-]	257.5
CC(=O)[N]CC(C)CS	CC(=O)[N-]CC(C)CS	290.2
CC(=O)[N]CNC(=O)Cc1ccccc1	CC(=O)[N-]CNC(=O)Cc1ccccc1	304.4
CC(=O)OCC(N)CC([NH])=O	CC(=O)OCC(N)CC([NH-])=O	306.6
CC(=O)NC[N]C(=O)Cc1ccccc1	CC(=O)NC[N-]C(=O)Cc1ccccc1	315.0